Calculated bond dissociation enthalpy by substituent (isolated molecules, 298.15 K, ±2 kJ/mol):

substituent	molecule	product	bond dissociation enthalpy (kJ/mol)
benzyl	[N-]=[N+]=Nc1ncccc1Cc1ccccc1	[N-]=[N+]=Nc1nc[c]cc1Cc1ccccc1 + [H]	477.6
cyclopropyl	[N-]=[N+]=Nc1ncccc1C1CC1	[N-]=[N+]=Nc1nc[c]cc1C1CC1 + [H]	477.7
methyl	Cc1cccnc1N=[N+]=[N-]	Cc1c[c]cnc1N=[N+]=[N-] + [H]	478.0
acetoxy	CC(=O)Oc1cccnc1N=[N+]=[N-]	CC(=O)Oc1c[c]cnc1N=[N+]=[N-] + [H]	479.0
H	2-azidopyridine, [N-]=[N+]=Nc1ccccn1	[N-]=[N+]=Nc1cc[c]cn1 + [H]	479.4
ethynyl	C#Cc1cccnc1N=[N+]=[N-]	C#Cc1c[c]cnc1N=[N+]=[N-] + [H]	479.6
carbamoyl	[N-]=[N+]=Nc1ncccc1C(N)=O	[N-]=[N+]=Nc1nc[c]cc1C(N)=O + [H]	479.9
methoxycarbonyl	COC(=O)c1cccnc1N=[N+]=[N-]	COC(=O)c1c[c]cnc1N=[N+]=[N-] + [H]	480.6

substituent	molecule	product	bond dissociation enthalpy (kJ/mol)
dihydroxyboryl	OB(O)c1cccc(Br)c1	OB(O)c1[c]ccc(Br)c1 + [H]	464.6
carbamoyl	NC(=O)c1cccc(Br)c1	NC(=O)c1[c]ccc(Br)c1 + [H]	467.2
acetyl	CC(=O)c1cccc(Br)c1	CC(=O)c1[c]ccc(Br)c1 + [H]	471.3
isopropyl	CC(C)c1cccc(Br)c1	CC(C)c1[c]ccc(Br)c1 + [H]	471.5
cyclopropyl	Brc1cccc(C2CC2)c1	Brc1cc[c]c(C2CC2)c1 + [H]	471.9
vinyl	C=Cc1cccc(Br)c1	C=Cc1[c]ccc(Br)c1 + [H]	472.1
methyl	Cc1cccc(Br)c1	Cc1[c]ccc(Br)c1 + [H]	473.4
benzyl	Brc1cccc(Cc2ccccc2)c1	Brc1cc[c]c(Cc2ccccc2)c1 + [H]	474.2
H	bromobenzene, Brc1ccccc1	Brc1cc[c]cc1 + [H]	474.3
carboxymethyl	O=C(O)Cc1cccc(Br)c1	O=C(O)Cc1[c]ccc(Br)c1 + [H]	474.9
propargyl	C#CCc1cccc(Br)c1	C#CCc1[c]ccc(Br)c1 + [H]	475.2
methylsulfonyl	CS(=O)(=O)c1cccc(Br)c1	CS(=O)(=O)c1[c]ccc(Br)c1 + [H]	481.7
cyano	N#Cc1cccc(Br)c1	N#Cc1[c]ccc(Br)c1 + [H]	482.1

substituent,molecule,product,bond dissociation enthalpy (kJ/mol)
methoxy,COc1ccc(C)cc1,COc1c[c]c(C)cc1 + [H],469.6
methylthio,CSc1ccc(C)cc1,CSc1c[c]c(C)cc1 + [H],469.9
ethyl,CCc1ccc(C)cc1,CCc1c[c]c(C)cc1 + [H],469.9
methyl,Cc1ccc(C)cc1,Cc1[c]cc(C)cc1 + [H],469.9
hydroxymethyl,Cc1ccc(CO)cc1,Cc1[c]cc(CO)cc1 + [H],470.1
4-methylphenyl,Cc1ccc(-c2ccc(C)cc2)cc1,Cc1[c]cc(-c2ccc(C)cc2)cc1 + [H],470.2
allyl,C=CCc1ccc(C)cc1,C=CCc1c[c]c(C)cc1 + [H],470.3
2-hydroxyethyl,Cc1ccc(CCO)cc1,Cc1[c]cc(CCO)cc1 + [H],470.6
propargyl,C#CCc1ccc(C)cc1,C#CCc1c[c]c(C)cc1 + [H],470.8
vinyl,C=Cc1ccc(C)cc1,C=Cc1c[c]c(C)cc1 + [H],470.9
fluoromethyl,Cc1ccc(CF)cc1,Cc1[c]cc(CF)cc1 + [H],470.9
acetyl,CC(=O)c1ccc(C)cc1,CC(=O)c1c[c]c(C)cc1 + [H],471.0
carboxymethyl,Cc1ccc(CC(=O)O)cc1,Cc1[c]cc(CC(=O)O)cc1 + [H],471.1
fluoro,Cc1ccc(F)cc1,Cc1[c]cc(F)cc1 + [H],471.6
nitrosooxy,Cc1ccc(ON=O)cc1,Cc1[c]cc(ON=O)cc1 + [H],471.7
phosphono,Cc1ccc(P(=O)(O)O)cc1,Cc1[c]cc(P(=O)(O)O)cc1 + [H],471.8
cyanomethyl,Cc1ccc(CC#N)cc1,Cc1[c]cc(CC#N)cc1 + [H],472.1
carboxy,Cc1ccc(C(=O)O)cc1,Cc1[c]cc(C(=O)O)cc1 + [H],472.4
azidocarbonyl,Cc1ccc(C(=O)N=[N+]=[N-])cc1,Cc1[c]cc(C(=O)N=[N+]=[N-])cc1 + [H],472.8
trifluoromethyl,Cc1ccc(C(F)(F)F)cc1,Cc1[c]cc(C(F)(F)F)cc1 + [H],473.4